Computed positions (Å), displacements from the relaxed shape (Å), forces (kJ/mol/Å, ±0.9) and work on the way back, half of force times distance (kJ/mol), a distorted molecule. Atoms in the order of the SMILES, hydrogens last

CC(=O)OC[SiH2]C(C)=O

Positions:
C1 -0.563 0.880 -2.997
C2 -0.513 0.498 -1.491
O3 0.197 -0.404 -1.061
O4 -1.356 1.333 -0.817
C5 -1.392 0.990 0.592
Si6 0.141 0.626 1.439
C7 0.339 -1.254 1.653
C8 1.702 -1.936 1.324
O9 -0.639 -1.813 2.068
H10 0.072 1.758 -3.024
H11 -1.466 1.055 -3.334
H12 -0.014 0.065 -3.607
H13 -1.950 1.778 1.022
H14 -2.001 0.174 0.683
H15 -0.006 1.181 2.937
H16 1.302 1.368 0.849
H17 2.510 -1.664 1.960
H18 1.530 -3.108 1.553
H19 1.947 -1.802 0.313

Displacements:
C1 -0.093 -0.003 -0.020
C2 -0.016 -0.028 0.033
O3 0.026 -0.059 -0.050
O4 -0.027 0.031 0.016
C5 0.041 -0.020 0.010
Si6 -0.049 -0.009 -0.039
C7 -0.045 0.005 -0.006
C8 0.034 0.039 -0.023
O9 -0.026 0.041 0.038
H10 -0.043 -0.036 0.076
H11 0.009 -0.023 0.006
H12 -0.009 -0.016 -0.070
H13 -0.029 -0.109 0.023
H14 0.096 0.020 -0.031
H15 -0.022 0.033 0.080
H16 -0.036 0.035 -0.019
H17 0.031 -0.108 0.015
H18 -0.035 -0.069 0.007
H19 0.033 0.005 0.015

Forces:
C1 583.0 -253.1 195.7
C2 -36.1 -3.5 -211.8
O3 -124.0 150.7 39.3
O4 163.3 -156.6 0.6
C5 -52.1 177.5 -121.3
Si6 210.5 72.7 226.7
C7 211.2 88.4 -48.7
C8 -254.3 -349.6 173.1
O9 -65.7 -96.4 27.0
H10 -10.5 31.8 -36.3
H11 -429.7 91.4 -147.7
H12 -103.1 124.9 104.8
H13 -30.4 97.3 56.9
H14 -155.8 -230.7 25.1
H15 5.8 -56.9 -147.0
H16 -26.7 -25.3 10.6
H17 45.0 70.5 51.8
H18 39.7 241.6 -70.9
H19 29.9 25.3 -127.7

Work:
C1 28.7
C2 3.2
O3 7.0
O4 4.6
C5 3.4
Si6 9.9
C7 4.4
C8 13.1
O9 0.6
H10 1.7
H11 3.4
H12 4.2
H13 4.2
H14 10.2
H15 6.9
H16 0.1
H17 2.7
H18 9.3
H19 0.4

Sum of the work: 118.1 kJ/mol. Energy above the relaxed shape: 118.5 kJ/mol